Calculated conformers (gas phase, atoms numbered as in the SMILES, hydrogens last, from a machine-learned potential, ±0.4 kJ/mol):

O=C([C@H]1CCNCC[C@@H](Cl)C1)[C@H]1CCC[C@H]2CNCS[C@H]21:

| conformer | shape | energy above the lowest (kJ/mol) |
| --- | --- | --- |
| 1 | O1-C2-C3-C4 -15°; O1-C2-C12-C13 3°; C2 on C12 equatorial; C17 on C16 equatorial; S20 on C21 axial; C15 on C16 axial; C12 on C21 equatorial | 0.0 |
| 2 | O1-C2-C3-C4 -27°; O1-C2-C12-C13 -6°; C2 on C12 equatorial; C17 on C16 equatorial; S20 on C21 axial; C15 on C16 axial; C12 on C21 equatorial | 0.3 |
| 3 | O1-C2-C3-C4 -31°; O1-C2-C12-C13 -13°; C2 on C12 equatorial; C17 on C16 equatorial; S20 on C21 axial; C15 on C16 axial; C12 on C21 equatorial | 0.6 |
| 4 | O1-C2-C3-C4 -81°; O1-C2-C12-C13 155°; C2 on C12 equatorial; C17 on C16 equatorial; S20 on C21 axial; C15 on C16 axial; C12 on C21 equatorial | 2.6 |
| 5 | O1-C2-C3-C4 142°; O1-C2-C12-C13 -14°; C2 on C12 equatorial; C17 on C16 equatorial; S20 on C21 axial; C15 on C16 axial; C12 on C21 equatorial | 6.4 |

NC(=O)c1ccc(C(F)(F)F)nc1:

| conformer | shape | energy above the lowest (kJ/mol) |
| --- | --- | --- |
| 1 | H14-N1-C2-O3 8°; N1-C2-C4-C5 162°; C6-C7-C8-F9 -1° | 0.0 |
| 2 | H14-N1-C2-O3 9°; N1-C2-C4-C5 -23°; C6-C7-C8-F9 119° | 3.3 |

CSc1nc(N)c2c(n1)C[C@H]([N+](=O)[O-])[C@H]2C(=O)Nc1ccco1:

| conformer | shape | energy above the lowest (kJ/mol) |
| --- | --- | --- |
| 1 | C1-S2-C3-N4 180°; N4-C5-N6-H27 -148°; C10-C11-N12-O13 -17°; C11-C15-C16-O17 137°; C15-C16-N18-C19 -176°; hydrogen bond N6-H···O17 1.98 Å; hydrogen bond N18-H···O14 1.96 Å | 0.0 |
| 2 | C1-S2-C3-N4 0°; N4-C5-N6-H27 -11°; C10-C11-N12-O13 165°; C11-C15-C16-O17 136°; C15-C16-N18-C19 -177°; hydrogen bond N6-H···O17 1.98 Å; hydrogen bond N18-H···O13 1.96 Å | 0.9 |
| 3 | C1-S2-C3-N4 -180°; N4-C5-N6-H27 12°; C10-C11-N12-O13 42°; C11-C15-C16-O17 -19°; C15-C16-N18-C19 179° | 7.1 |
| 4 | C1-S2-C3-N4 -1°; N4-C5-N6-H27 12°; C10-C11-N12-O13 -162°; C11-C15-C16-O17 -18°; C15-C16-N18-C19 179° | 9.8 |
| 5 | C1-S2-C3-N4 -179°; N4-C5-N6-H27 10°; C10-C11-N12-O13 -67°; C11-C15-C16-O17 -97°; C15-C16-N18-C19 -179° | 17.9 |

CSc1nc(N)c2c(n1)C[C@H]([N+](=O)[O-])[C@@H]2C(=O)Nc1ccco1:

| conformer | shape | energy above the lowest (kJ/mol) |
| --- | --- | --- |
| 1 | C1-S2-C3-N4 0°; N4-C5-N6-H27 11°; C10-C11-N12-O13 156°; C11-C15-C16-O17 166°; C15-C16-N18-C19 -175°; hydrogen bond N6-H···O17 2.05 Å; hydrogen bond N18-H···O14 2.00 Å | 0.0 |
| 2 | C1-S2-C3-N4 -180°; N4-C5-N6-H27 151°; C10-C11-N12-O13 -60°; C11-C15-C16-O17 -139°; C15-C16-N18-C19 179°; hydrogen bond N6-H···O17 1.92 Å | 6.1 |
| 3 | C1-S2-C3-N4 -1°; N4-C5-N6-H27 12°; C10-C11-N12-O13 -63°; C11-C15-C16-O17 -143°; C15-C16-N18-C19 178°; hydrogen bond N6-H···O17 1.90 Å | 6.7 |
| 4 | C1-S2-C3-N4 0°; N4-C5-N6-H27 146°; C10-C11-N12-O13 158°; C11-C15-C16-O17 -102°; C15-C16-N18-C19 -174°; hydrogen bond N6-H···O17 2.05 Å | 10.1 |
| 5 | C1-S2-C3-N4 -179°; N4-C5-N6-H27 147°; C10-C11-N12-O13 -13°; C11-C15-C16-O17 -103°; C15-C16-N18-C19 -8°; hydrogen bond N6-H···O17 2.02 Å | 11.7 |